Calculated geometry and vibrations (isolated molecules, Å, at the energy minimum):

C#CC[C@@H](O)/C=C\NC(C)=O, C8H11NO2:

22
C#CC[C@@H](O)/C=C\NC(C)=O
C 2.6586 3.1641 1.6741
C 2.5524 2.2424 0.9033
C 2.3283 1.0882 0.0362
C 1.4198 0.0623 0.7317
O 0.1901 0.6713 1.1024
C 1.1769 -1.1122 -0.1614
C 0.0283 -1.5333 -0.7025
N -1.2239 -0.9604 -0.5308
C -2.3453 -1.4853 -1.1174
C -3.6300 -0.7734 -0.7777
O -2.3127 -2.4602 -1.8428
H 2.7857 3.9876 2.3323
H 3.2787 0.6176 -0.2171
H 1.8528 1.4045 -0.8926
H 1.9355 -0.2808 1.6360
H 0.4045 1.4727 1.5902
H 2.0615 -1.6866 -0.4011
H 0.0070 -2.4028 -1.3422
H -1.2898 -0.1587 0.0729
H -4.2194 -0.6678 -1.6840
H -4.1935 -1.3923 -0.0814
H -3.4654 0.2032 -0.3281

Vibrational wavenumbers, cm⁻¹: 20, 26, 64, 70, 114, 141, 152, 246, 267, 340, 377, 389, 411, 437, 514, 548, 598, 627, 648, 667, 689, 745, 757, 860, 938, 975, 994, 998, 1009, 1052, 1059, 1085, 1173, 1236, 1264, 1276, 1298, 1309, 1375, 1397, 1410, 1459, 1472, 1480, 1496, 1534, 1735, 1763, 2170, 2998, 3056, 3057, 3106, 3136, 3157, 3183, 3223, 3460, 3625, 3792
Zero-point energy: 469 kJ/mol
Entropy at 298.15 K (vibrations below 60 cm^-1 counted as 60): 464.6 J/(mol K)
Rotational constants (GHz): 2.814, 0.452, 0.407

C=CC[C@H]1C=C[C@@H](S)C=C1, C9H12S:

22
C=CC[C@H]1C=C[C@@H](S)C=C1
C -0.9464 -2.3047 -1.1883
C -0.8505 -1.6660 -0.0232
C 0.3829 -1.6341 0.8230
C 0.9860 -0.2153 0.9693
C 1.4988 0.2885 -0.3441
C 1.0191 1.3641 -0.9693
C -0.1104 2.1780 -0.4302
S -1.5582 2.0764 -1.5606
C -0.4973 1.7963 0.9613
C -0.0027 0.7266 1.5852
H -1.8615 -2.2956 -1.7632
H -0.1096 -2.8578 -1.5954
H -1.7077 -1.1163 0.3509
H 1.1381 -2.2984 0.3980
H 0.1482 -2.0055 1.8242
H 1.8361 -0.3191 1.6529
H 2.2978 -0.2803 -0.8058
H 1.4186 1.6646 -1.9291
H 0.1355 3.2417 -0.4720
H -1.6433 0.7404 -1.5212
H -1.2317 2.4239 1.4494
H -0.3419 0.4927 2.5881

Vibrational wavenumbers, cm⁻¹: 40, 80, 84, 156, 212, 268, 281, 295, 360, 423, 474, 534, 543, 579, 642, 737, 749, 773, 837, 898, 908, 933, 938, 962, 993, 994, 998, 1014, 1028, 1060, 1092, 1155, 1185, 1216, 1237, 1248, 1258, 1324, 1352, 1360, 1386, 1420, 1441, 1461, 1488, 1681, 1694, 1725, 2690, 3002, 3027, 3044, 3076, 3139, 3151, 3152, 3154, 3182, 3184, 3231
Zero-point energy: 482 kJ/mol
Entropy at 298.15 K (vibrations below 60 cm^-1 counted as 60): 417.2 J/(mol K)
Rotational constants (GHz): 1.555, 0.934, 0.761

NCc1cccc(/C=C/C(F)(F)F)c1, C10H10F3N:

24
NCc1cccc(/C=C/C(F)(F)F)c1
N 1.9294 1.4454 -3.1675
C 1.5741 1.6932 -1.7726
C 1.2092 0.4111 -1.0680
C 1.9465 -0.7555 -1.2912
C 1.6223 -1.9248 -0.6192
C 0.5616 -1.9434 0.2807
C -0.1835 -0.7892 0.5206
C -1.2851 -0.8548 1.4844
C -2.0165 0.1746 1.9159
C -3.1116 0.0167 2.9104
F -2.8653 0.7287 4.0212
F -3.3008 -1.2500 3.2875
F -4.2794 0.4651 2.4240
C 0.1510 0.3814 -0.1710
H 1.1145 1.1450 -3.6862
H 2.2595 2.2967 -3.6006
H 0.7532 2.4068 -1.6431
H 2.4500 2.1270 -1.2862
H 2.7599 -0.7320 -2.0020
H 2.1943 -2.8247 -0.7952
H 0.3074 -2.8566 0.8028
H -1.5050 -1.8385 1.8809
H -1.8601 1.1931 1.5898
H -0.4257 1.2845 -0.0155

Vibrational wavenumbers, cm⁻¹: 15, 35, 73, 77, 88, 162, 195, 251, 253, 274, 316, 391, 400, 448, 470, 522, 558, 581, 589, 628, 692, 706, 766, 801, 848, 859, 886, 904, 937, 950, 997, 999, 1005, 1017, 1083, 1111, 1167, 1170, 1177, 1187, 1191, 1260, 1291, 1311, 1331, 1339, 1351, 1368, 1422, 1485, 1511, 1525, 1631, 1655, 1661, 1720, 2995, 3057, 3171, 3175, 3178, 3195, 3204, 3210, 3505, 3595
Zero-point energy: 484 kJ/mol
Entropy at 298.15 K (vibrations below 60 cm^-1 counted as 60): 480.8 J/(mol K)
Rotational constants (GHz): 1.503, 0.266, 0.237

NCc1cccc(/C=C\C(F)(F)F)c1, C10H10F3N:

24
NCc1cccc(/C=C\C(F)(F)F)c1
N 0.5115 2.9469 1.9902
C 1.0392 1.5968 1.8021
C 0.7822 1.1120 0.3981
C 1.0001 1.9559 -0.6922
C 0.8094 1.4887 -1.9856
C 0.3935 0.1805 -2.2011
C 0.1354 -0.6673 -1.1219
C -0.3057 -2.0376 -1.4135
C -1.1062 -2.8609 -0.7264
C -1.8442 -2.5690 0.5395
F -2.3467 -1.3327 0.5933
F -2.8728 -3.4173 0.6690
F -1.0799 -2.7275 1.6364
C 0.3476 -0.1887 0.1751
H 0.7485 3.2893 2.9111
H -0.4986 2.9333 1.9305
H 0.6355 0.8601 2.5044
H 2.1168 1.6419 1.9725
H 1.3212 2.9720 -0.5120
H 0.9920 2.1407 -2.8281
H 0.2540 -0.1852 -3.2100
H 0.0708 -2.4366 -2.3489
H -1.2942 -3.8548 -1.1050
H 0.1906 -0.8404 1.0227

Vibrational wavenumbers, cm⁻¹: 29, 32, 58, 85, 141, 165, 181, 260, 279, 288, 327, 402, 434, 471, 491, 512, 560, 584, 590, 646, 709, 730, 752, 762, 817, 846, 856, 927, 936, 944, 998, 1001, 1003, 1018, 1080, 1112, 1161, 1166, 1179, 1188, 1190, 1241, 1265, 1294, 1315, 1345, 1354, 1421, 1456, 1482, 1513, 1526, 1629, 1655, 1661, 1704, 3000, 3058, 3153, 3176, 3193, 3205, 3208, 3208, 3502, 3592
Zero-point energy: 485 kJ/mol
Entropy at 298.15 K (vibrations below 60 cm^-1 counted as 60): 473.4 J/(mol K)
Rotational constants (GHz): 1.108, 0.422, 0.334

CC(=O)c1cccc(C(=O)NCC=O)c1, C11H11NO3:

26
CC(=O)c1cccc(C(=O)NCC=O)c1
C 0.9377 0.5837 4.0002
C 1.8582 1.1664 2.9601
O 2.8219 1.8347 3.2747
C 1.5630 0.9009 1.5165
C 2.4278 1.4247 0.5520
C 2.1917 1.1936 -0.7936
C 1.0856 0.4462 -1.1908
C 0.2146 -0.0754 -0.2372
C -0.9875 -0.8987 -0.5776
O -1.5569 -1.5836 0.2584
N -1.4148 -0.8495 -1.8624
C -2.5833 -1.5749 -2.2635
C -2.9427 -1.2240 -3.6771
O -2.3247 -0.4249 -4.3385
C 0.4642 0.1481 1.1159
H -0.0790 0.9506 3.8604
H 1.2989 0.8665 4.9832
H 0.9071 -0.5024 3.9153
H 3.2787 2.0025 0.8826
H 2.8678 1.5882 -1.5382
H 0.9325 0.2571 -2.2447
H -1.0499 -0.1860 -2.5240
H -3.4390 -1.3562 -1.6169
H -2.4306 -2.6562 -2.1983
H -3.8215 -1.7453 -4.0868
H -0.2201 -0.2862 1.8302

Vibrational wavenumbers, cm⁻¹: 16, 46, 58, 76, 92, 143, 148, 175, 189, 229, 258, 282, 322, 368, 421, 427, 459, 506, 518, 604, 612, 668, 700, 707, 728, 762, 778, 831, 914, 947, 950, 954, 970, 1012, 1016, 1049, 1095, 1104, 1113, 1129, 1189, 1199, 1246, 1260, 1305, 1321, 1347, 1384, 1398, 1412, 1456, 1478, 1486, 1487, 1518, 1553, 1630, 1653, 1725, 1748, 1781, 2977, 3027, 3048, 3053, 3119, 3167, 3182, 3200, 3213, 3215, 3630
Zero-point energy: 531 kJ/mol
Entropy at 298.15 K (vibrations below 60 cm^-1 counted as 60): 506.1 J/(mol K)
Rotational constants (GHz): 1.514, 0.264, 0.228